Computed isomers of C4H7NO3 (gas phase, 298.15 K, from a machine-learned potential, ±0.18 kcal/mol):

isomer: relative enthalpy (kcal/mol)
- CO/C=N/OC(C)=O: 0.0
- CO/C=N\OC(C)=O: 3.5